# Computed conformers of CC(=O)[C@@H]1Nc2snc([N+](=O)[O-])c2C[C@@H]1SCC=O (gas phase, atoms numbered as in the SMILES, hydrogens last, machine-learned potential, ±0.4 kJ/mol)

conformer: shape | ΔE (kJ/mol)
1: C1-C2-C4-N5 -163°; N8-C9-N10-O11 -17°; C14-C15-S16-C17 152°; C15-S16-C17-C18 -64°; S16-C17-C18-O19 101° | 0.00
2: C1-C2-C4-N5 -179°; N8-C9-N10-O11 -14°; C14-C15-S16-C17 72°; C15-S16-C17-C18 66°; S16-C17-C18-O19 -6° | 2.47
3: C1-C2-C4-N5 -36°; N8-C9-N10-O11 165°; C14-C15-S16-C17 171°; C15-S16-C17-C18 89°; S16-C17-C18-O19 -11°; hydrogen bond N5-H···O19 2.17 Å | 5.96
4: C1-C2-C4-N5 180°; N8-C9-N10-O11 164°; C14-C15-S16-C17 102°; C15-S16-C17-C18 -60°; S16-C17-C18-O19 106° | 6.89
5: C1-C2-C4-N5 -177°; N8-C9-N10-O11 -16°; C14-C15-S16-C17 61°; C15-S16-C17-C18 -91°; S16-C17-C18-O19 8° | 13.97